Geometry and vibrations (computed, isolated molecules, Å, at the energy minimum)

**C#C[C@H]1CC[C@H](C(F)F)C[C@H]1CN, C10H15F2N**

Harmonic vibrations (cm^-1): 58, 62, 76, 101, 145, 156, 186, 248, 279, 293, 328, 330, 390, 414, 427, 493, 515, 554, 591, 630, 649, 651, 657, 778, 825, 838, 874, 889, 918, 970, 991, 1008, 1056, 1067, 1099, 1104, 1108, 1130, 1144, 1164, 1176, 1200, 1234, 1269, 1299, 1315, 1332, 1345, 1351, 1372, 1378, 1395, 1397, 1402, 1406, 1412, 1461, 1488, 1496, 1498, 1506, 1660, 2165, 2997, 3034, 3037, 3042, 3046, 3049, 3059, 3088, 3092, 3093, 3101, 3105, 3460, 3504, 3594
Zero-point energy: 150.2 kcal/mol
Entropy at 298.15 K (vibrations below 60 cm^-1 counted as 60): 472.9 J/(mol K)
Rotational constants (GHz): 1.227, 0.525, 0.427

28
C10H15F2N
C -2.5037 1.5819 1.3223
C -1.6106 1.3606 0.5423
C -0.5196 1.0782 -0.3956
C 0.8180 1.6082 0.1416
C 1.2760 0.8406 1.3771
C 1.3659 -0.6662 1.1263
C 2.5433 -1.0089 0.2450
F 2.6379 -2.3595 0.0943
F 3.7016 -0.5994 0.8335
C 0.0557 -1.1950 0.5387
C -0.4125 -0.4281 -0.6968
C -1.7182 -1.0296 -1.2186
N -2.2928 -0.4216 -2.4098
H -3.2927 1.7823 2.0042
H -0.7457 1.6003 -1.3282
H 1.5592 1.5254 -0.6571
H 0.7237 2.6680 0.3768
H 0.5544 1.0065 2.1790
H 2.2358 1.2210 1.7243
H 1.5649 -1.1761 2.0719
H 2.5156 -0.5733 -0.7530
H -0.7177 -1.1099 1.3064
H 0.1529 -2.2547 0.3003
H 0.3370 -0.5271 -1.4917
H -2.4679 -0.9838 -0.4271
H -1.5445 -2.0869 -1.4269
H -2.6018 0.5221 -2.2214
H -1.6140 -0.3749 -3.1582

**C/C=C/C=C/CC(C)=O, C8H12O**

Harmonic vibrations (cm^-1): 37, 44, 96, 124, 132, 142, 205, 263, 311, 335, 390, 425, 513, 552, 606, 768, 816, 874, 899, 942, 963, 981, 1018, 1043, 1065, 1089, 1117, 1154, 1201, 1256, 1272, 1303, 1325, 1331, 1368, 1394, 1419, 1470, 1479, 1486, 1489, 1500, 1673, 1717, 1776, 3032, 3042, 3049, 3092, 3111, 3114, 3120, 3134, 3139, 3146, 3152, 3166
Zero-point energy: 112.5 kcal/mol
Entropy at 298.15 K (vibrations below 60 cm^-1 counted as 60): 431.2 J/(mol K)
Rotational constants (GHz): 4.712, 0.526, 0.509

21
C8H12O
C 0.8759 1.5141 3.7241
C 1.0916 1.0302 2.3283
C 0.1488 1.0105 1.3775
C 0.3847 0.5445 0.0230
C -0.5479 0.5329 -0.9391
C -0.3138 0.0372 -2.3348
C -1.1601 -1.2024 -2.5815
C -0.5962 -2.5063 -2.0824
O -2.2387 -1.1277 -3.1255
H -0.1530 1.8371 3.8717
H 1.5342 2.3539 3.9506
H 1.0982 0.7315 4.4505
H 2.0871 0.6779 2.0757
H -0.8518 1.3608 1.6117
H 1.3879 0.1976 -0.2078
H -1.5511 0.8795 -0.7134
H 0.7428 -0.1998 -2.4679
H -0.6129 0.7880 -3.0654
H -0.2464 -2.3951 -1.0563
H 0.2668 -2.7767 -2.6927
H -1.3462 -3.2876 -2.1463

**C/C=C/C=C\CC(C)=O, C8H12O**

Harmonic vibrations (cm^-1): 29, 44, 102, 134, 140, 146, 209, 241, 290, 382, 453, 464, 528, 591, 602, 735, 819, 843, 903, 939, 957, 972, 1013, 1039, 1052, 1065, 1107, 1149, 1193, 1254, 1279, 1296, 1311, 1338, 1394, 1418, 1438, 1472, 1484, 1488, 1488, 1500, 1659, 1710, 1776, 3032, 3041, 3067, 3093, 3112, 3118, 3124, 3142, 3148, 3158, 3164, 3176
Zero-point energy: 112.7 kcal/mol
Entropy at 298.15 K (vibrations below 60 cm^-1 counted as 60): 427.4 J/(mol K)
Rotational constants (GHz): 3.541, 0.677, 0.607

21
C8H12O
C 0.3679 -2.9084 1.9412
C 0.6837 -2.3247 0.6043
C 0.0980 -1.2317 0.0951
C 0.4277 -0.6967 -1.2145
C -0.1158 0.3840 -1.7969
C -1.1664 1.2796 -1.2059
C -0.5274 2.5947 -0.7853
C 0.2024 2.5894 0.5320
O -0.5906 3.5776 -1.4883
H -0.0137 -3.9255 1.8422
H 1.2602 -2.9640 2.5657
H -0.3794 -2.3131 2.4630
H 1.4382 -2.8307 0.0100
H -0.6545 -0.7242 0.6880
H 1.1895 -1.2374 -1.7651
H 0.2430 0.6748 -2.7764
H -1.9266 1.5095 -1.9502
H -1.6409 0.8115 -0.3444
H 0.7640 3.5102 0.6516
H -0.5251 2.4982 1.3404
H 0.8658 1.7268 0.5936

**C/C=C\C=C\CC(C)=O, C8H12O**

Harmonic vibrations (cm^-1): 32, 38, 92, 110, 133, 140, 167, 253, 329, 372, 419, 448, 540, 579, 624, 729, 803, 868, 896, 934, 971, 980, 1014, 1042, 1054, 1060, 1095, 1153, 1188, 1260, 1270, 1291, 1327, 1334, 1394, 1415, 1450, 1470, 1479, 1486, 1491, 1499, 1662, 1710, 1776, 3038, 3042, 3049, 3093, 3111, 3114, 3134, 3148, 3150, 3161, 3166, 3170
Zero-point energy: 112.6 kcal/mol
Entropy at 298.15 K (vibrations below 60 cm^-1 counted as 60): 432.1 J/(mol K)
Rotational constants (GHz): 4.028, 0.591, 0.559

21
C8H12O
C 2.3993 -1.6517 -1.8887
C 2.6778 -0.3029 -1.3074
C 1.7891 0.5354 -0.7517
C 0.3637 0.3001 -0.5996
C -0.4688 1.1909 -0.0423
C -1.9395 0.9695 0.1452
C -2.2591 0.9087 1.6312
C -2.0227 -0.4133 2.3117
O -2.6532 1.8849 2.2282
H 2.6619 -1.6715 -2.9474
H 1.3569 -1.9432 -1.7957
H 3.0076 -2.4123 -1.3980
H 3.7105 0.0230 -1.3476
H 2.1505 1.4857 -0.3752
H -0.0474 -0.6347 -0.9634
H -0.0731 2.1320 0.3258
H -2.5095 1.7961 -0.2775
H -2.2357 0.0377 -0.3387
H -1.0368 -0.7968 2.0497
H -2.1135 -0.3022 3.3872
H -2.7581 -1.1355 1.9543

**C=C(C)[C@H]1C(=O)OC[C@H]1CC#N, C9H11NO2**

Harmonic vibrations (cm^-1): 52, 66, 86, 116, 164, 187, 197, 214, 316, 340, 357, 372, 434, 506, 546, 552, 616, 709, 713, 757, 835, 879, 913, 940, 945, 966, 987, 1027, 1032, 1048, 1073, 1098, 1137, 1183, 1224, 1236, 1250, 1260, 1313, 1337, 1384, 1398, 1406, 1420, 1455, 1470, 1490, 1502, 1531, 1707, 1852, 2298, 3004, 3024, 3060, 3063, 3081, 3100, 3117, 3133, 3136, 3156, 3256
Zero-point energy: 117.3 kcal/mol
Entropy at 298.15 K (vibrations below 60 cm^-1 counted as 60): 447.1 J/(mol K)
Rotational constants (GHz): 1.238, 0.776, 0.568

23
C9H11NO2
C -0.2723 -2.4226 -0.4519
C 0.4649 -1.4947 0.1591
C 1.0105 -1.6884 1.5445
C 0.8051 -0.1627 -0.4502
C 0.5087 0.0365 -1.9324
O 0.5457 -0.7611 -2.8203
O 0.1983 1.3403 -2.1491
C 0.2890 2.0847 -0.9247
C 0.1121 1.0551 0.1848
C -1.3687 0.7734 0.4612
C -2.0336 1.9567 1.0041
N -2.5206 2.9153 1.4286
H -0.6339 -2.2948 -1.4602
H -0.4972 -3.3523 0.0527
H 0.6625 -0.9073 2.2246
H 0.7140 -2.6516 1.9522
H 2.1010 -1.6369 1.5362
H 1.8869 -0.0053 -0.3533
H -0.4831 2.8492 -0.9432
H 1.2686 2.5603 -0.8753
H 0.5988 1.3795 1.1025
H -1.4789 -0.0481 1.1672
H -1.8780 0.4749 -0.4570

**O/N=C\Oc1nnn[nH]1, C2H3N5O2**

Harmonic vibrations (cm^-1): 42, 80, 145, 253, 328, 417, 467, 533, 565, 642, 720, 739, 867, 878, 965, 992, 1048, 1077, 1115, 1145, 1283, 1340, 1390, 1408, 1504, 1626, 1737, 3258, 3674, 3840
Zero-point energy: 48.7 kcal/mol
Entropy at 298.15 K (vibrations below 60 cm^-1 counted as 60): 367.2 J/(mol K)
Rotational constants (GHz): 6.853, 0.870, 0.772

12
C2H3N5O2
O 2.9514 0.3819 -0.0909
N 2.4285 -0.9040 0.0154
C 1.1636 -0.9019 0.0438
O 0.4404 0.2650 -0.0247
C -0.8866 0.1253 0.0080
N -1.6039 -0.9606 0.0908
N -2.9002 -0.5208 0.0872
N -2.9624 0.7584 0.0074
N -1.6835 1.1962 -0.0448
H 3.8962 0.2137 -0.1025
H 0.6142 -1.8254 0.1228
H -1.4577 2.1722 -0.1125